Calculated bond dissociation enthalpies of CCC(=O)C=CCc1ccccc1 (gas phase, 298.15 K, ±2 kJ/mol)

bond: radicals formed | bond dissociation enthalpy (kJ/mol)
C-C: [CH3] (methyl radical) + [CH2]C(=O)C=CCc1ccccc1 | 352
C-C: [CH2]C (ethyl radical) + O=[C]C=CCc1ccccc1 | 349
C-C: CC[C]=O + [CH]=CCc1ccccc1 | 407
C-C: [CH]=CC(=O)CC + [CH2]c1ccccc1 (benzyl radical) | 374
C-C: [CH2]C=CC(=O)CC + [c]1ccccc1 (phenyl radical) | 359
C-H: [CH2]CC(=O)C=CCc1ccccc1 + [H] (hydrogen atom) | 425
C-H: C[CH]C(=O)C=CCc1ccccc1 + [H] (hydrogen atom) | 380
C-H: CCC(=O)[C]=CCc1ccccc1 + [H] (hydrogen atom) | 458
C-H: CCC(=O)C=[C]Cc1ccccc1 + [H] (hydrogen atom) | 451
C-H: CCC(=O)C=C[CH]c1ccccc1 + [H] (hydrogen atom) | 333
C-H: CCC(=O)C=CCc1[c]cccc1 + [H] (hydrogen atom) | 472
C-H: CCC(=O)C=CCc1c[c]ccc1 + [H] (hydrogen atom) | 471
C-H: CCC(=O)C=CCc1cc[c]cc1 + [H] (hydrogen atom) | 472